Computed conformers (isolated molecules, atoms numbered as in the SMILES, hydrogens last, ±0.4 kJ/mol):

FC(F)(F)O[C@@H]1C=CCC[C@H]1[SiH3]

{"conformer": "1", "shape": "F1-C2-O5-C6 57°; C2-O5-C6-C7 -101°", "relative_energy_kj_per_mol": 0.00}
{"conformer": "2", "shape": "F1-C2-O5-C6 -176°; C2-O5-C6-C7 -134°", "relative_energy_kj_per_mol": 0.23}
{"conformer": "3", "shape": "F1-C2-O5-C6 78°; C2-O5-C6-C7 72°", "relative_energy_kj_per_mol": 12.01}
{"conformer": "4", "shape": "F1-C2-O5-C6 -51°; C2-O5-C6-C7 72°", "relative_energy_kj_per_mol": 16.72}
{"conformer": "5", "shape": "F1-C2-O5-C6 34°; C2-O5-C6-C7 -164°", "relative_energy_kj_per_mol": 18.10}

FC(F)(F)O[C@@H]1C=CCC[C@@H]1c1ccncc1

{"conformer": "1", "shape": "F1-C2-O5-C6 -62°; C2-O5-C6-C7 -105°; C10-C11-C12-C13 -40°", "relative_energy_kj_per_mol": 0.00}
{"conformer": "2", "shape": "F1-C2-O5-C6 -58°; C2-O5-C6-C7 -144°; C10-C11-C12-C13 83°", "relative_energy_kj_per_mol": 6.32}
{"conformer": "3", "shape": "F1-C2-O5-C6 61°; C2-O5-C6-C7 -148°; C10-C11-C12-C13 86°", "relative_energy_kj_per_mol": 6.55}
{"conformer": "4", "shape": "F1-C2-O5-C6 -179°; C2-O5-C6-C7 -122°; C10-C11-C12-C13 -99°", "relative_energy_kj_per_mol": 6.72}

FC(F)(F)O[C@@H]1CCC=C[C@@H]1Br

{"conformer": "1", "shape": "F1-C2-O5-C6 -62°; C2-O5-C6-C7 -104°", "relative_energy_kj_per_mol": 0.00}
{"conformer": "2", "shape": "F1-C2-O5-C6 -161°; C2-O5-C6-C7 -64°", "relative_energy_kj_per_mol": 4.31}
{"conformer": "3", "shape": "F1-C2-O5-C6 58°; C2-O5-C6-C7 -102°", "relative_energy_kj_per_mol": 4.97}
{"conformer": "4", "shape": "F1-C2-O5-C6 91°; C2-O5-C6-C7 57°", "relative_energy_kj_per_mol": 28.84}

FC(F)(F)O[C@@H]1CCC=C[C@@H]1CCl

{"conformer": "1", "shape": "F1-C2-O5-C6 -60°; C2-O5-C6-C7 -91°; C10-C11-C12-Cl13 173°", "relative_energy_kj_per_mol": 0.00}
{"conformer": "2", "shape": "F1-C2-O5-C6 56°; C2-O5-C6-C7 -102°; C10-C11-C12-Cl13 68°", "relative_energy_kj_per_mol": 1.39}
{"conformer": "3", "shape": "F1-C2-O5-C6 178°; C2-O5-C6-C7 -103°; C10-C11-C12-Cl13 63°", "relative_energy_kj_per_mol": 3.81}
{"conformer": "4", "shape": "F1-C2-O5-C6 81°; C2-O5-C6-C7 -67°; C10-C11-C12-Cl13 63°", "relative_energy_kj_per_mol": 7.98}
{"conformer": "5", "shape": "F1-C2-O5-C6 64°; C2-O5-C6-C7 -136°; C10-C11-C12-Cl13 151°", "relative_energy_kj_per_mol": 11.00}

FC(F)(F)O[C@@H]1CCC=C[C@@H]1Oc1ccccc1

{"conformer": "1", "shape": "F1-C2-O5-C6 -63°; C2-O5-C6-C7 -109°; C10-C11-O12-C13 80°; C11-O12-C13-C14 -4°", "relative_energy_kj_per_mol": 0.00}
{"conformer": "2", "shape": "F1-C2-O5-C6 59°; C2-O5-C6-C7 -106°; C10-C11-O12-C13 165°; C11-O12-C13-C14 170°", "relative_energy_kj_per_mol": 0.14}
{"conformer": "3", "shape": "F1-C2-O5-C6 167°; C2-O5-C6-C7 -170°; C10-C11-O12-C13 83°; C11-O12-C13-C14 -6°", "relative_energy_kj_per_mol": 1.19}
{"conformer": "4", "shape": "F1-C2-O5-C6 -176°; C2-O5-C6-C7 -132°; C10-C11-O12-C13 150°; C11-O12-C13-C14 160°", "relative_energy_kj_per_mol": 2.04}
{"conformer": "5", "shape": "F1-C2-O5-C6 80°; C2-O5-C6-C7 -67°; C10-C11-O12-C13 80°; C11-O12-C13-C14 -2°", "relative_energy_kj_per_mol": 4.49}

FC(F)(F)O[C@@H]1CCC=C[C@H]1Oc1ccccc1

{"conformer": "1", "shape": "F1-C2-O5-C6 -64°; C2-O5-C6-C7 -106°; C10-C11-O12-C13 -157°; C11-O12-C13-C14 -2°", "relative_energy_kj_per_mol": 0.00}
{"conformer": "2", "shape": "F1-C2-O5-C6 -63°; C2-O5-C6-C7 -107°; C10-C11-O12-C13 -82°; C11-O12-C13-C14 5°", "relative_energy_kj_per_mol": 0.45}
{"conformer": "3", "shape": "F1-C2-O5-C6 176°; C2-O5-C6-C7 -107°; C10-C11-O12-C13 -133°; C11-O12-C13-C14 160°", "relative_energy_kj_per_mol": 4.23}
{"conformer": "4", "shape": "F1-C2-O5-C6 -85°; C2-O5-C6-C7 -165°; C10-C11-O12-C13 -82°; C11-O12-C13-C14 -178°", "relative_energy_kj_per_mol": 6.34}